# Reaction enthalpies from bond strengths (calculated, isolated molecules, 298.15 K, bond dissociation enthalpies in kJ/mol, from a machine-learned potential, ±2 kJ/mol)

NC1NCCO1 + chlorine (ClCl) → ClC1NCCO1 + NCl
Broken: C-N in NC1NCCO1 368, Cl-Cl in chlorine (ClCl) 242
Formed: C-Cl in ClC1NCCO1 353, N-Cl in NCl 256
ΔH = 610 - 609 = 1 kJ/mol

CCCOC(=O)COC + hydrogen sulfide (S) → CCS + COCC(=O)OC
Broken: C-C in CCCOC(=O)COC 374, S-H in hydrogen sulfide (S) 380
Formed: C-S in CCS 311, C-H in COCC(=O)OC 416
ΔH = 754 - 727 = 27 kJ/mol

CC(=O)CN(C)C(=O)CC(C)C + chloromethane (CCl) → CC(C)CC(=O)N(C)C + CC(=O)CCl
Broken: N-C in CC(=O)CN(C)C(=O)CC(C)C 353, C-Cl in chloromethane (CCl) 350
Formed: N-C in CC(C)CC(=O)N(C)C 369, C-Cl in CC(=O)CCl 319
ΔH = 703 - 688 = 15 kJ/mol

CCC(=O)CCOC + hydrogen bromide (Br) → bromomethane (CBr) + CCC(=O)CCO
Broken: C-O in CCC(=O)CCOC 353, Br-H in hydrogen bromide (Br) 365
Formed: C-Br in bromomethane (CBr) 294, O-H in CCC(=O)CCO 451
ΔH = 718 - 745 = -27 kJ/mol

CCC1CCC(N(C)C)CC1OC + hydrogen ([H][H]) → methanol (CO) + CCC1CCC(N(C)C)CC1
Broken: O-C in CCC1CCC(N(C)C)CC1OC 361, H-H in hydrogen ([H][H]) 435
Formed: O-H in methanol (CO) 438, C-H in CCC1CCC(N(C)C)CC1 413
ΔH = 796 - 851 = -55 kJ/mol

CC(C)(C)C(N)C(=O)NCC(F)(F)F + hydrogen chloride (Cl) → chloromethane (CCl) + CC(C)C(N)C(=O)NCC(F)(F)F
Broken: C-C in CC(C)(C)C(N)C(=O)NCC(F)(F)F 356, Cl-H in hydrogen chloride (Cl) 431
Formed: C-Cl in chloromethane (CCl) 350, C-H in CC(C)C(N)C(=O)NCC(F)(F)F 403
ΔH = 787 - 753 = 34 kJ/mol